**Vibrations, calculated (gas phase, harmonic)**

C=NCF, C2H4FN

Frequencies (harmonic, cm-1): 225, 323, 632, 682, 1005, 1033, 1067, 1114, 1236, 1296, 1416, 1495, 1506, 1713, 3076, 3094, 3132, 3197
Zero-point energy: 163 kJ/mol
Entropy at 298.15 K (vibrations below 60 cm^-1 counted as 60): 277.7 J/(mol K)
Rotational constants (GHz): 18.805, 6.642, 5.066

C=NCN(C)C, C4H10N2

Frequencies (harmonic, cm-1): 78, 122, 223, 248, 266, 386, 408, 460, 554, 715, 867, 963, 1041, 1055, 1074, 1091, 1122, 1191, 1200, 1254, 1329, 1364, 1390, 1442, 1466, 1488, 1489, 1493, 1502, 1513, 1527, 1701, 2975, 2984, 2996, 3009, 3074, 3080, 3081, 3118, 3122, 3160
Zero-point energy: 375 kJ/mol
Entropy at 298.15 K (vibrations below 60 cm^-1 counted as 60): 346.0 J/(mol K)
Rotational constants (GHz): 6.366, 2.458, 2.145

C=NCP(C)C, C4H10NP

Frequencies (harmonic, cm-1): 72, 102, 182, 194, 214, 250, 261, 384, 459, 629, 692, 730, 786, 797, 842, 914, 949, 971, 1002, 1039, 1198, 1254, 1287, 1314, 1329, 1461, 1464, 1471, 1478, 1483, 1493, 1690, 2976, 3016, 3031, 3038, 3080, 3120, 3124, 3125, 3135, 3167
Zero-point energy: 354 kJ/mol
Entropy at 298.15 K (vibrations below 60 cm^-1 counted as 60): 371.6 J/(mol K)
Rotational constants (GHz): 4.292, 1.992, 1.788